Calculated deprotonation enthalpies of CC(=O)NC(C)CF (isolated molecules, 298.15 K, from a machine-learned potential, ±0.5 kcal/mol):

ion formed,atom,deprotonation enthalpy (kcal/mol)
CC(=O)[N-]C(C)CF,N,354.0
[CH2-]C(=O)NC(C)CF,C,372.6